# Electron affinities of radicals (calculated, isolated molecules, 298.15 K, machine-learned potential, ±2 kJ/mol)

| radical | anion | electron affinity (kJ/mol) |
| --- | --- | --- |
| N#C[CH]NC(=O)OCC(F)(F)F | N#C[CH-]NC(=O)OCC(F)(F)F | 173 |
| N#CC[N]C(=O)OCC(F)(F)F | N#CC[N-]C(=O)OCC(F)(F)F | 367 |